**Enthalpies of homolysis (calculated, gas phase, 298.15 K, from a machine-learned potential, ±0.02 eV)**

**C#Cc1cc[nH]n1**

bond  radicals formed                        enthalpy of homolysis (eV)
N-H   C#CC1=N[N]C=C1 + hydrogen atom ([H])   4.527
C-H   C#Cc1c[c][nH]n1 + hydrogen atom ([H])  5.191
C-H   C#Cc1[c]c[nH]n1 + hydrogen atom ([H])  5.269
C-H   [C]#Cc1cc[nH]n1 + hydrogen atom ([H])  5.681
C-C   [C]#C + [c]1cc[nH]n1                   6.222

**NCNC(=O)NCBr**

bond  radicals formed                          enthalpy of homolysis (eV)
C-Br  [CH2]NC(=O)NCN + bromine atom ([Br])     2.869
C-N   amino radical ([NH2]) + [CH2]NC(=O)NCBr  3.661
C-N   [CH2]N + [NH]C(=O)NCBr                   3.874
C-N   [NH]C(=O)NCN + [CH2]Br                   3.987
C-H   N[CH]NC(=O)NCBr + hydrogen atom ([H])    4.020
C-N   NCN[C]=O + [NH]CBr                       4.135
C-H   NCNC(=O)N[CH]Br + hydrogen atom ([H])    4.189
C-N   [NH]CN + O=[C]NCBr                       4.222
N-H   [NH]CNC(=O)NCBr + hydrogen atom ([H])    4.483
N-H   NCNC(=O)[N]CBr + hydrogen atom ([H])     4.513
N-H   NC[N]C(=O)NCBr + hydrogen atom ([H])     4.604